## Bond dissociation enthalpy by substituent, calculated (gas phase, 298.15 K, from a machine-learned potential, ±2 kJ/mol)

substituent	molecule	product	bond dissociation enthalpy (kJ/mol)
trifluoromethyl	O=[N+]([O-])CCCCC(F)(F)F	[CH2][N+](=O)[O-] + [CH2]CCC(F)(F)F	378
methyl	CCCCC[N+](=O)[O-]	[CH2]CCC + [CH2][N+](=O)[O-]	381
mercapto	O=[N+]([O-])CCCCS	[CH2][N+](=O)[O-] + [CH2]CCS	381
cyclopropyl	O=[N+]([O-])CCCCC1CC1	[CH2][N+](=O)[O-] + [CH2]CCC1CC1	381
aminomethyl	NCCCCC[N+](=O)[O-]	[CH2]CCCN + [CH2][N+](=O)[O-]	381
benzyl	O=[N+]([O-])CCCCCc1ccccc1	[CH2][N+](=O)[O-] + [CH2]CCCc1ccccc1	381
formyl	O=CCCCC[N+](=O)[O-]	[CH2]CCC=O + [CH2][N+](=O)[O-]	382
tert-butyl	CC(C)(C)CCCC[N+](=O)[O-]	[CH2]CCC(C)(C)C + [CH2][N+](=O)[O-]	382
carboxy	O=C(O)CCCC[N+](=O)[O-]	[CH2]CCC(=O)O + [CH2][N+](=O)[O-]	382
vinyl	C=CCCCC[N+](=O)[O-]	[CH2]CCC=C + [CH2][N+](=O)[O-]	382
bromo	O=[N+]([O-])CCCCBr	[CH2][N+](=O)[O-] + [CH2]CCBr	383
chloro	O=[N+]([O-])CCCCCl	[CH2][N+](=O)[O-] + [CH2]CCCl	383
methylthio	CSCCCC[N+](=O)[O-]	[CH2]CCSC + [CH2][N+](=O)[O-]	383
ethynyl	C#CCCCC[N+](=O)[O-]	C#CCC[CH2] + [CH2][N+](=O)[O-]	383
carbamoyl	NC(=O)CCCC[N+](=O)[O-]	[CH2]CCC(N)=O + [CH2][N+](=O)[O-]	384
methoxy	COCCCC[N+](=O)[O-]	[CH2]CCOC + [CH2][N+](=O)[O-]	384
methoxycarbonyl	COC(=O)CCCC[N+](=O)[O-]	[CH2]CCC(=O)OC + [CH2][N+](=O)[O-]	384
hydroxy	O=[N+]([O-])CCCCO	[CH2][N+](=O)[O-] + [CH2]CCO	385
acetamido	CC(=O)NCCCC[N+](=O)[O-]	[CH2]CCNC(C)=O + [CH2][N+](=O)[O-]	385
dimethylamino	CN(C)CCCC[N+](=O)[O-]	[CH2]CCN(C)C + [CH2][N+](=O)[O-]	385